**Electron affinities of radicals (calculated, isolated molecules, 298.15 K, from a machine-learned potential, ±2 kJ/mol)**

| radical | anion | electron affinity (kJ/mol) |
| --- | --- | --- |
| [CH2]S(=O)(=O)c1ccccc1SC | [CH2-]S(=O)(=O)c1ccccc1SC | 232.3 |